A distorted molecule: computed positions (nm), relaxed positions (nm), forces (kJ/mol/nm, ±9) and work on the way back, half of force times distance (kJ/mol); atoms in the order of the SMILES, hydrogens last

**C#CC=C=CCCC(=O)O**

atom	x (nm)	y (nm)	z (nm)	x0 (nm)	y0 (nm)	z0 (nm)	Fx (kJ/mol/nm)	Fy (kJ/mol/nm)	Fz (kJ/mol/nm)	work (kJ/mol)
C1	0.2654	0.0402	-0.4058	0.2642	0.0478	-0.4077	-7149	-3155	5473	-12.9
C2	0.1657	0.0006	-0.3291	0.1790	0.0005	-0.3364	7778	2803	-6155	74.0
C3	0.0722	-0.0700	-0.2582	0.0762	-0.0571	-0.2557	-440	465	932	3.3
C4	0.0855	-0.0437	-0.1266	0.0690	-0.0399	-0.1254	-3026	151	482	25.5
C5	0.0562	-0.0032	-0.0018	0.0603	-0.0216	0.0035	4247	-6215	-1906	60.8
C6	-0.0158	0.1034	0.0482	-0.0173	0.0913	0.0662	3230	-9603	16401	203.3
C7	-0.1387	0.0374	0.1278	-0.1425	0.0426	0.1381	-2689	2623	-1614	3.6
C8	-0.1154	-0.0540	0.2509	-0.1116	-0.0446	0.2565	4163	4912	-6051	14.1
O9	-0.0031	-0.0549	0.2880	-0.0028	-0.0612	0.3053	1782	-1527	2643	27.9
O10	-0.2243	-0.0931	0.2871	-0.2226	-0.1033	0.3053	-4410	-5413	7511	92.2
H11	0.3342	0.0858	-0.4639	0.3398	0.0895	-0.4693	1634	1193	-1318	10.3
H12	0.0017	-0.1182	-0.3304	0.0015	-0.1175	-0.3056	1	-169	1741	21.5
H13	0.1027	-0.0736	0.0751	0.1099	-0.0910	0.0704	-480	1075	-828	-9.1
H14	-0.0386	0.1528	-0.0156	-0.0463	0.1624	-0.0109	-5118	11220	-12284	44.7
H15	0.0501	0.1360	0.1340	0.0468	0.1430	0.1375	-782	952	-1147	2.6
H16	-0.2040	-0.0091	0.0428	-0.2079	-0.0129	0.0708	695	618	1823	23.0
H17	-0.2017	0.1304	0.1792	-0.2008	0.1270	0.1754	1243	-2165	-1471	7.0
H18	-0.2074	-0.1509	0.3925	-0.1946	-0.1554	0.3817	-681	2238	-4230	13.4

Sum of the work: 605.4 kJ/mol. Energy above the relaxed shape: 579.5 kJ/mol